Reaction energies, computed (gas phase, 298.15 K, from a machine-learned potential, ±3 kJ/mol)

{"reaction": "N#CCC=CC[SiH3] + O (water) = NC(=O)CC=CC[SiH3]", "type": "addition of water to the C≡N bond", "heat_of_reaction_kj_per_mol": -69, "gibbs_energy_of_reaction_kj_per_mol": -21}
{"reaction": "N#CCC=CC[SiH3] + C (methane) = CC=CCC#N + C[SiH3]", "type": "exchange of groups with methane", "heat_of_reaction_kj_per_mol": 2, "gibbs_energy_of_reaction_kj_per_mol": -3}
{"reaction": "O=CCNC(=O)NCC(F)(F)F + O (water) = NCC(F)(F)F + O=CCNC(=O)O", "type": "hydrolysis of the C(=O)-N bond", "heat_of_reaction_kj_per_mol": 7, "gibbs_energy_of_reaction_kj_per_mol": 0}
{"reaction": "O=CCNC(=O)NCC(F)(F)F + CO (methanol) = COC(O)CNC(=O)NCC(F)(F)F", "type": "addition of methanol to the carbonyl group", "heat_of_reaction_kj_per_mol": -60, "gibbs_energy_of_reaction_kj_per_mol": -3}
{"reaction": "CC(=O)NC(C)CCN(C)C + ClCl (chlorine) = CC(=O)NC(C)(Cl)CCN(C)C + Cl (hydrogen chloride)", "type": "chlorination of a saturated carbon", "heat_of_reaction_kj_per_mol": -136, "gibbs_energy_of_reaction_kj_per_mol": -131}
{"reaction": "CC(=O)NC(C)CCN(C)C + ClCl (chlorine) = CC(=O)NC(C)CC(Cl)N(C)C + Cl (hydrogen chloride)", "type": "chlorination of a saturated carbon", "heat_of_reaction_kj_per_mol": -141, "gibbs_energy_of_reaction_kj_per_mol": -140}
{"reaction": "Fc1cnccc1-c1ccccc1 + O[N+](=O)[O-] (nitric acid) = O=[N+]([O-])c1ccc(-c2ccncc2F)cc1 + O (water)", "type": "nitration of the aromatic ring with nitric acid", "heat_of_reaction_kj_per_mol": -124, "gibbs_energy_of_reaction_kj_per_mol": -118}
{"reaction": "Fc1cnccc1-c1ccccc1 + ClCl (chlorine) = Fc1cnccc1-c1ccc(Cl)cc1 + Cl (hydrogen chloride)", "type": "chlorination of the aromatic ring", "heat_of_reaction_kj_per_mol": -122, "gibbs_energy_of_reaction_kj_per_mol": -120}
{"reaction": "O=Cc1cc(S)n[nH]1 + CO (methanol) = COC(O)c1cc(S)n[nH]1", "type": "addition of methanol to the carbonyl group", "heat_of_reaction_kj_per_mol": -39, "gibbs_energy_of_reaction_kj_per_mol": 13}
{"reaction": "O=Cc1cc(S)n[nH]1 + O (water) = OC(O)c1cc(S)n[nH]1", "type": "hydration of the carbonyl group", "heat_of_reaction_kj_per_mol": -18, "gibbs_energy_of_reaction_kj_per_mol": 29}
{"reaction": "CC(C)C1C=CCCC1CO + O (water) = CC(C)C1C(O)CCCC1CO", "type": "addition of water to the C=C bond", "heat_of_reaction_kj_per_mol": -32, "gibbs_energy_of_reaction_kj_per_mol": 21}
{"reaction": "CC(C)C1C=CCCC1CO + Br (hydrogen bromide) = CC(C)C1C(Br)CCCC1CO", "type": "addition of hydrogen bromide to the C=C bond", "heat_of_reaction_kj_per_mol": -65, "gibbs_energy_of_reaction_kj_per_mol": -15}
{"reaction": "C=CC(C1CC1)S(C)=O + C=CC=C (1,3-butadiene) = CS(=O)C(C1CC=CCC1)C1CC1", "type": "Diels-Alder reaction with 1,3-butadiene", "heat_of_reaction_kj_per_mol": -159, "gibbs_energy_of_reaction_kj_per_mol": -94}
{"reaction": "C=CC(C1CC1)S(C)=O + Cl (hydrogen chloride) = CS(=O)C(CCCl)C1CC1", "type": "addition of hydrogen chloride to the C=C bond", "heat_of_reaction_kj_per_mol": -62, "gibbs_energy_of_reaction_kj_per_mol": -15}
{"reaction": "CCNC1(C#N)CC1S + O (water) = CCNC1(C(N)=O)CC1S", "type": "addition of water to the C≡N bond", "heat_of_reaction_kj_per_mol": -97, "gibbs_energy_of_reaction_kj_per_mol": -47}
{"reaction": "CCNC1(C#N)CC1S + C (methane) = C#N (hydrogen cyanide) + CCNC1(C)CC1S", "type": "exchange of groups with methane", "heat_of_reaction_kj_per_mol": 35, "gibbs_energy_of_reaction_kj_per_mol": 33}